Computed conformers (isolated molecules, atoms numbered as in the SMILES, hydrogens last, ±0.004 eV):

CC(C)C/C(CCO)=N\O

| conformer | shape | energy above the lowest (eV) |
| --- | --- | --- |
| 1 | C1-C2-C4-C5 -59°; C2-C4-C5-C6 105°; C4-C5-C6-C7 -178°; C5-C6-C7-O8 63°; C6-C7-O8-H24 -66°; hydrogen bond O8-H···N9 2.18 Å | 0.000 |
| 2 | C1-C2-C4-C5 -58°; C2-C4-C5-C6 105°; C4-C5-C6-C7 -173°; C5-C6-C7-O8 -65°; C6-C7-O8-H24 63°; hydrogen bond O8-H···N9 2.13 Å | 0.001 |
| 3 | C1-C2-C4-C5 -64°; C2-C4-C5-C6 -79°; C4-C5-C6-C7 -98°; C5-C6-C7-O8 -69°; C6-C7-O8-H24 38°; hydrogen bond O8-H···N9 2.18 Å | 0.060 |
| 4 | C1-C2-C4-C5 67°; C2-C4-C5-C6 93°; C4-C5-C6-C7 -172°; C5-C6-C7-O8 -66°; C6-C7-O8-H24 62°; hydrogen bond O8-H···N9 2.12 Å | 0.070 |
| 5 | C1-C2-C4-C5 64°; C2-C4-C5-C6 91°; C4-C5-C6-C7 177°; C5-C6-C7-O8 64°; C6-C7-O8-H24 -65°; hydrogen bond O8-H···N9 2.17 Å | 0.072 |

CC(C)C/C([SiH3])=N/O

| conformer | shape | energy above the lowest (eV) |
| --- | --- | --- |
| 1 | C1-C2-C4-C5 -64°; C2-C4-C5-Si6 -67°; C5-N7-O8-H21 -179° | 0.000 |
| 2 | C1-C2-C4-C5 -59°; C2-C4-C5-Si6 86°; C5-N7-O8-H21 178° | 0.053 |
| 3 | C1-C2-C4-C5 168°; C2-C4-C5-Si6 172°; C5-N7-O8-H21 -179° | 0.057 |